Vibrations of C=C[C@@H](C#N)OC(=O)COC, C7H9NO3 (calculated, isolated molecules, harmonic)

Frequencies (harmonic, cm-1): 30, 56, 69, 79, 137, 145, 157, 209, 246, 301, 314, 356, 412, 456, 551, 590, 627, 678, 731, 884, 945, 968, 973, 1002, 1012, 1043, 1052, 1132, 1170, 1184, 1208, 1246, 1320, 1323, 1328, 1387, 1414, 1459, 1467, 1488, 1500, 1522, 1699, 1828, 2300, 3006, 3014, 3077, 3096, 3106, 3157, 3157, 3186, 3254
Zero-point energy: 407.0 kJ/mol
Entropy at 298.15 K (vibrations below 60 cm^-1 counted as 60): 457.7 J/(mol K)
Rotational constants (GHz): 2.472, 0.552, 0.491